Electron affinities of radicals (computed, gas phase, 298.15 K, ±1.8 kJ/mol)

radical,anion,electron affinity (kJ/mol)
[C]#CCN=CC=C,[C-]#CCN=CC=C,292.8